Isomers of C9H16N4OS2 (computed, gas phase, 298.15 K, ±0.3 kcal/mol)

isomer: ΔH relative to the lowest isomer listed (kcal/mol)
CN(c1ccns1)[C@@]1(N)NCCC[C@H](S)O1: 0.0
CN(c1ccns1)[C@@]1(N)NCCC[C@@H](S)O1: 1.3